# Computed conformers (isolated molecules, atoms numbered as in the SMILES, hydrogens last, ±0.004 eV)

## CC(=O)N/C(=N/c1nncn1C(F)(F)F)[C@H]1CCNC1

conformer: shape, ΔE (eV)
- 1: C1-C2-N4-C5 2°; C2-N4-C5-N6 0°; C5-N6-C7-N8 -32°; C10-N11-C12-F13 6°; N4-C5-C16-C17 -77°; hydrogen bond N4-H···N19 2.05 Å, 0.000
- 2: C1-C2-N4-C5 -3°; C2-N4-C5-N6 0°; C5-N6-C7-N8 37°; C10-N11-C12-F13 113°; N4-C5-C16-C17 -64°; hydrogen bond N4-H···N19 2.04 Å, 0.041
- 3: C1-C2-N4-C5 -180°; C2-N4-C5-N6 0°; C5-N6-C7-N8 -31°; C10-N11-C12-F13 5°; N4-C5-C16-C17 -77°; hydrogen bond N4-H···N19 2.02 Å, 0.174
- 4: C1-C2-N4-C5 180°; C2-N4-C5-N6 2°; C5-N6-C7-N8 37°; C10-N11-C12-F13 -7°; N4-C5-C16-C17 -64°; hydrogen bond N4-H···N19 2.02 Å, 0.215
- 5: C1-C2-N4-C5 2°; C2-N4-C5-N6 -3°; C5-N6-C7-N8 -34°; C10-N11-C12-F13 7°; N4-C5-C16-C17 -75°, 0.215

## O=S(=O)(N[C@H]1C[C@H]2CCCCN[C@H]2C1)C1CCCC1

- 1: O1-S2-N4-C5 -151°; S2-N4-C5-C6 81°; O1-S2-C15-C16 64°, 0.000
- 2: O1-S2-N4-C5 -26°; S2-N4-C5-C6 -177°; O1-S2-C15-C16 -55°; hydrogen bond N4-H···N12 2.24 Å, 0.028
- 3: O1-S2-N4-C5 110°; S2-N4-C5-C6 -180°; O1-S2-C15-C16 50°; hydrogen bond N4-H···N12 2.24 Å, 0.032
- 4: O1-S2-N4-C5 -123°; S2-N4-C5-C6 163°; O1-S2-C15-C16 -173°, 0.083
- 5: O1-S2-N4-C5 -20°; S2-N4-C5-C6 83°; O1-S2-C15-C16 -59°, 0.100

## O=S(=O)(N[C@H]1C[C@H]2CCCCN[C@@H]2C1)C1CCCC1

- 1: O1-S2-N4-C5 151°; S2-N4-C5-C6 164°; O1-S2-C15-C16 -66°, 0.000
- 2: O1-S2-N4-C5 -3°; S2-N4-C5-C6 81°; O1-S2-C15-C16 171°, 0.012
- 3: O1-S2-N4-C5 19°; S2-N4-C5-C6 166°; O1-S2-C15-C16 -65°, 0.018
- 4: O1-S2-N4-C5 -2°; S2-N4-C5-C6 78°; O1-S2-C15-C16 179°, 0.026
- 5: O1-S2-N4-C5 9°; S2-N4-C5-C6 165°; O1-S2-C15-C16 -53°, 0.038

## C(=C/[C@H]1CCNCO1)/c1nncc2ccccc12

- 1: C1-C2-C3-C4 96°; C2-C1-C9-N10 -32°; C2 on C3 equatorial, 0.000
- 2: C1-C2-C3-C4 98°; C2-C1-C9-N10 -35°; C2 on C3 equatorial, 0.002
- 3: C1-C2-C3-C4 118°; C2-C1-C9-N10 -125°; C2 on C3 equatorial, 0.059

## C(=C\[C@H]1CCNCO1)/c1nncc2ccccc12

- 1: C1-C2-C3-C4 -141°; C2-C1-C9-N10 -10°; C2 on C3 axial, 0.000
- 2: C1-C2-C3-C4 -120°; C2-C1-C9-N10 9°; C2 on C3 equatorial, 0.030
- 3: C1-C2-C3-C4 14°; C2-C1-C9-N10 -25°; C2 on C3 axial, 0.040
- 4: C1-C2-C3-C4 18°; C2-C1-C9-N10 -140°; C2 on C3 axial, 0.067
- 5: C1-C2-C3-C4 115°; C2-C1-C9-N10 23°; C2 on C3 equatorial, 0.097

## C=CO[C@H](/C=C/C(=O)OC)c1ccc(C)cc1

- 1: C1-C2-O3-C4 -3°; C2-O3-C4-C5 -165°; O3-C4-C5-C6 -3°; C5-C6-C7-O8 -2°; C6-C7-O9-C10 180°, 0.000
- 2: C1-C2-O3-C4 -3°; C2-O3-C4-C5 -162°; O3-C4-C5-C6 -133°; C5-C6-C7-O8 2°; C6-C7-O9-C10 180°, 0.019
- 3: C1-C2-O3-C4 -3°; C2-O3-C4-C5 -165°; O3-C4-C5-C6 -1°; C5-C6-C7-O8 -180°; C6-C7-O9-C10 -179°, 0.027
- 4: C1-C2-O3-C4 6°; C2-O3-C4-C5 -81°; O3-C4-C5-C6 -8°; C5-C6-C7-O8 -1°; C6-C7-O9-C10 -180°, 0.036
- 5: C1-C2-O3-C4 7°; C2-O3-C4-C5 -81°; O3-C4-C5-C6 -6°; C5-C6-C7-O8 -1°; C6-C7-O9-C10 180°, 0.040